Isomers (computed, isolated molecules, 298.15 K)

C5H9BO3 (±0.4 kcal/mol)

isomer: enthalpy above the lowest of these (kcal/mol)
C/C(=C/B(O)O)[C@@H]1CO1: 0.0
COC(=O)BC[C@@H]1CO1: 78.3

C9H11ClN4O2 (±0.3 kcal/mol)

O/N=C/c1ccc(N[C@@]2(Cl)CCOC2)nn1: 0.0
O/N=C\c1ccc(N[C@@]2(Cl)CCOC2)nn1: 2.0

C11H12F3NOS (±0.3 kcal/mol)

FC(F)(F)[C@@H]1C[C@H]1CO[C@@H]1Cc2cnsc2C1: 0.0
FC(F)(F)[C@@H]1C[C@H]1CO[C@H]1Cc2cnsc2C1: 0.0
FC(F)(F)[C@@H]1C[C@@H]1CO[C@@H]1Cc2cnsc2C1: 1.9
FC(F)(F)[C@@H]1C[C@@H]1CO[C@H]1Cc2cnsc2C1: 1.9

C6H8O4 (±0.2 kcal/mol)

CC(=O)O/C=C\OCC=O: 0.0
CC(=O)O/C=C/OCC=O: 0.6

C4H9NO3 (±0.18 kcal/mol)

N[C@@](O)(CO)[C@@H]1CO1: 0.0
N[C@@](O)(CO)[C@H]1CO1: 0.1

C6H12O2S2 (±0.5 kcal/mol)

CSC[C@@H](C)OC(=O)CS: 0.0
CSC[C@@H](OC(C)=O)SC: 1.3
CSCC(=O)SCCCO: 7.6
CS(=O)(=O)[C@@H]1CCC[C@H]1S: 8.4
CS(=O)(=O)[C@@H]1CC[C@H](S)C1: 8.5
CC(C)C(=S)CS(C)(=O)=O: 20.3
CS[C@@H]1CC[C@H]1S(C)(=O)=O: 27.9
C[S@@](=O)[C@@H]1CC[C@H]1[S@@](C)=O: 53.1

C16H12N2O3 (±0.3 kcal/mol)

O=C(Nc1ccco1)c1cc(/N=C/c2ccccc2)co1: 0.0
O=C(Nc1ccco1)c1cc(/N=C\c2ccccc2)co1: 6.2

C7H9NO4 (±0.5 kcal/mol)

CC[C@@H]1C(=O)NC(=O)[C@H]1C(=O)O: 0.0
NC(=O)[C@@H]1CC[C@@H](C(=O)O)C1=O: 9.3
O=C[C@@H]1CCN(C(=O)O)C(=O)C1: 15.2
CC(=O)O[C@@H]1NC(=O)[C@H]1C(C)=O: 33.7
C=C[C@@H](OC(=O)CC=O)C(N)=O: 41.5
COC(=O)/C=C/C=N/CC(=O)O: 47.7
COC(=O)[C@@H]1NC(=O)[C@@H]1[C@@H]1CO1: 71.4
O=C(O)CC1=CCC[C@@H]1[N+](=O)[O-]: 90.7
CC(=O)CC(=O)/C=C/C[N+](=O)[O-]: 115.1
O=C1OC[C@@H](C2CC2)[C@@H]1[N+](=O)[O-]: 117.2
O=C(/C=C/[N+](=O)[O-])OCC1CC1: 131.1
C=CO[C@@H](/C=C/C(C)=O)[N+](=O)[O-]: 136.8